Calculated positions (Å) and forces (kcal/mol/Å, ±0.2), distorted molecules. Atoms in the order of the SMILES, hydrogens last

N/C=C\c1ccccc1

Energy above the relaxed shape: 6.8 kcal/mol

atom x y z Fx Fy Fz
N1 1.313 0.160 -2.500 21.1 7.9 -24.9
C2 0.406 1.176 -2.194 47.5 15.8 -81.7
C3 -0.338 1.292 -1.136 -31.1 -5.3 59.1
C4 -0.385 0.385 0.032 6.7 -28.0 -4.2
C5 -0.182 -1.038 -0.107 0.0 38.6 -3.4
C6 -0.197 -1.867 1.001 -6.7 46.7 15.4
C7 -0.418 -1.333 2.276 -7.1 8.3 -10.5
C8 -0.670 0.042 2.404 2.9 -10.7 31.6
C9 -0.635 0.896 1.322 2.7 -18.8 -26.5
H10 2.084 0.433 -3.151 -28.9 -8.2 25.7
H11 1.641 -0.385 -1.721 2.1 0.4 1.6
H12 0.377 1.955 -3.023 -3.7 -23.4 30.0
H13 -0.939 2.170 -1.058 -8.4 10.0 -0.3
H14 -0.001 -1.437 -1.102 -4.4 -0.7 5.4
H15 -0.041 -2.879 0.891 7.1 -46.8 -5.8
H16 -0.451 -1.988 3.139 1.1 3.7 -1.7
H17 -0.861 0.436 3.415 1.9 -3.3 -15.0
H18 -0.802 1.943 1.420 -2.8 13.6 5.1

C[C@H]1C=C(S)C1

Energy above the relaxed shape: 4.3 kcal/mol

atom x y z Fx Fy Fz
C1 0.711 1.659 -0.531 16.8 -4.6 42.5
C2 0.558 0.442 0.420 -4.7 24.2 -30.6
C3 -0.859 0.045 0.695 -25.0 11.8 20.8
C4 -0.759 -1.167 0.147 37.8 11.2 -12.6
S5 -1.705 -2.553 -0.107 -12.3 -19.3 -5.0
C6 0.726 -0.953 -0.289 -32.6 8.9 41.5
H7 1.747 1.760 -0.807 10.6 2.8 -3.2
H8 0.150 1.565 -1.410 -21.9 -9.1 -29.2
H9 0.406 2.592 -0.050 0.4 -3.1 2.4
H10 1.154 0.610 1.309 5.9 -4.9 2.8
H11 -1.689 0.568 1.211 15.0 -9.4 -9.3
H12 -2.819 -2.095 0.466 -3.0 0.5 1.5
H13 1.428 -1.603 0.188 10.2 -11.6 6.2
H14 0.901 -0.914 -1.328 2.9 2.7 -27.8

CC(=O)O[C@H]1C[C@H]1c1ccc(C#N)cc1

Energy above the relaxed shape: 70.2 kcal/mol

atom x y z Fx Fy Fz
C1 1.818 1.287 2.203 86.6 -64.8 -29.3
C2 0.389 1.065 2.058 -6.6 -143.6 196.2
O3 -0.278 0.306 2.836 42.8 34.0 -40.2
O4 -0.143 1.712 1.203 -70.7 131.1 -165.3
C5 -1.542 1.642 0.918 27.9 -62.2 116.6
C6 -2.003 1.916 -0.351 -43.8 87.1 -108.3
C7 -1.862 0.474 -0.019 -109.6 44.7 27.7
C8 -0.880 -0.306 -0.621 66.9 -72.6 -34.2
C9 -0.350 -0.154 -1.912 -0.5 -38.0 82.8
C10 0.611 -1.008 -2.356 39.1 24.8 -113.3
C11 1.179 -2.040 -1.682 -59.2 -26.4 76.8
C12 2.096 -2.958 -2.175 140.2 -84.2 -71.8
N13 3.019 -3.638 -2.619 -109.9 74.0 52.1
C14 0.548 -2.342 -0.401 15.7 50.6 -32.0
C15 -0.396 -1.436 0.067 -41.3 -32.7 80.7
H16 2.349 0.778 3.065 -29.8 12.4 -20.0
H17 2.369 0.825 1.249 -28.9 20.1 40.7
H18 2.123 2.292 2.178 0.0 33.4 0.4
H19 -2.106 1.709 1.873 7.1 2.9 -24.5
H20 -3.010 2.446 -0.492 30.5 -29.0 13.1
H21 -1.346 2.414 -1.093 0.0 -16.5 14.9
H22 -2.899 0.036 0.157 40.1 3.1 0.3
H23 -0.625 0.644 -2.445 -24.2 63.0 -52.7
H24 0.967 -0.805 -3.454 -11.0 -11.1 50.3
H25 0.946 -3.083 0.241 1.8 -18.8 7.0
H26 -0.922 -1.686 1.159 37.2 18.8 -68.1

ClCBCc1ccncc1

Energy above the relaxed shape: 10.5 kcal/mol

atom x y z Fx Fy Fz
Cl1 1.567 1.642 -1.857 0.1 0.2 -0.1
C2 2.137 1.040 -0.229 -0.1 0.2 -0.2
B3 2.019 -0.402 -0.818 -2.5 0.0 0.6
C4 0.718 -1.276 -0.664 -25.2 17.0 -6.4
C5 -0.531 -0.560 -0.069 147.8 -86.4 107.1
C6 -1.462 -0.007 -0.752 -83.9 49.2 -72.9
C7 -2.495 0.651 -0.094 -14.8 9.7 14.6
N8 -2.590 0.754 1.233 -7.0 3.6 -18.0
C9 -1.618 0.173 1.942 17.0 -10.6 7.3
C10 -0.548 -0.508 1.377 -27.1 16.4 -26.7
H11 1.406 1.375 0.499 0.1 0.0 0.0
H12 3.116 1.468 -0.061 0.1 0.2 0.1
H13 2.956 -0.845 -1.403 0.1 -0.1 0.4
H14 0.442 -1.687 -1.637 2.9 -2.1 -2.0
H15 1.035 -2.141 -0.066 -5.9 1.9 3.0
H16 -1.449 -0.045 -1.833 -2.2 1.6 -1.0
H17 -3.287 1.122 -0.664 -0.1 0.1 0.8
H18 -1.703 0.254 3.019 -0.8 0.5 0.1
H19 0.201 -0.957 2.016 1.3 -1.1 -6.5

CO/C(CC1CCC1)=N\CCF

Energy above the relaxed shape: 36.0 kcal/mol

atom x y z Fx Fy Fz
C1 -0.112 -1.514 -2.968 -14.7 -43.6 27.7
O2 -0.838 -0.574 -2.259 -18.9 46.1 48.0
C3 -0.542 -0.295 -0.927 14.2 1.9 24.4
C4 0.602 -1.145 -0.206 4.7 128.2 -72.5
C5 0.872 -0.642 1.177 -75.9 13.3 -4.1
C6 1.977 -1.277 1.838 100.9 -83.7 50.5
C7 2.370 0.001 2.624 -20.4 16.4 -54.8
C8 1.551 0.736 1.498 -13.4 17.3 -40.3
N9 -1.120 0.630 -0.245 -25.9 1.4 -44.1
C10 -2.259 1.382 -0.976 6.1 -82.5 11.5
C11 -2.874 2.348 -0.037 25.5 -20.5 15.9
F12 -3.820 3.066 -0.664 -29.4 14.0 -10.5
H13 -0.282 -2.499 -2.471 14.1 8.7 -10.6
H14 0.931 -1.266 -3.000 10.7 -0.7 -10.6
H15 -0.637 -1.577 -3.894 7.3 1.3 -21.9
H16 0.298 -2.094 -0.366 -10.6 -78.4 5.2
H17 1.466 -0.902 -0.918 -13.3 -16.5 26.6
H18 -0.130 -0.748 1.715 31.9 8.0 -5.5
H19 2.802 -1.548 1.071 -25.8 13.6 25.8
H20 1.903 -2.234 2.490 -8.3 32.3 -26.6
H21 1.828 0.105 3.529 -2.9 -1.8 23.3
H22 3.385 0.347 2.651 11.1 -6.5 10.6
H23 0.853 1.584 1.688 13.7 -16.3 5.8
H24 2.176 1.070 0.600 -11.2 -13.3 28.4
H25 -1.903 1.887 -1.821 16.1 15.0 -30.0
H26 -2.980 0.562 -1.348 17.6 33.4 13.8
H27 -3.229 1.811 0.824 -17.5 -1.4 8.8
H28 -2.119 3.012 0.320 14.3 14.5 5.2

O=[N+]([O-])c1cccc(F)c1

Energy above the relaxed shape: 197.3 kcal/mol

atom x y z Fx Fy Fz
O1 1.507 2.240 -1.063 -204.8 544.8 -479.0
N2 1.929 1.563 -0.439 -131.9 -441.5 219.2
O3 2.790 1.524 0.204 316.2 -25.2 208.4
C4 0.662 0.618 -0.239 0.7 -80.2 74.0
C5 0.878 -0.302 0.848 -71.3 -73.3 -23.0
C6 -0.182 -1.352 1.126 -45.1 140.3 -150.1
C7 -1.474 -1.252 0.190 142.2 -3.2 118.2
C8 -1.380 -0.129 -0.532 -188.2 -5.0 -95.0
F9 -2.744 0.046 -1.317 46.0 -10.2 31.9
C10 -0.627 0.841 -0.991 161.4 -139.7 188.0
H11 1.846 -0.552 1.304 -8.0 22.0 -7.9
H12 -0.111 -2.223 1.597 18.3 -71.6 58.7
H13 -2.254 -1.919 0.467 -17.7 0.6 -15.9
H14 -0.537 1.569 -1.562 -17.8 142.2 -127.6

N#Cc1ccc([C@H](F)Cc2ccc(N)cc2)cc1

Energy above the relaxed shape: 33.9 kcal/mol

atom x y z Fx Fy Fz
N1 2.276 -2.961 -4.420 69.0 -28.5 -77.6
C2 1.615 -2.664 -3.563 -91.3 32.1 76.1
C3 0.608 -2.266 -2.590 21.2 -2.1 47.6
C4 1.094 -2.170 -1.231 -92.5 55.3 20.9
C5 0.128 -1.634 -0.153 56.9 -54.4 -151.6
C6 -1.139 -1.376 -0.596 -33.6 -14.2 27.9
C7 -2.101 -0.930 0.459 -11.6 41.8 4.9
F8 -3.400 -1.340 0.143 8.5 -0.7 4.9
C9 -2.124 0.633 0.528 -24.8 -14.7 18.5
C10 -0.829 1.204 0.974 4.7 -5.8 -18.9
C11 0.057 1.663 0.018 53.6 31.4 35.9
C12 1.335 2.164 0.426 -38.6 -23.5 -19.1
C13 1.756 2.098 1.742 21.0 7.6 4.2
N14 3.057 2.455 2.136 -8.8 -2.0 9.5
C15 0.894 1.632 2.704 -55.3 -30.1 14.9
C16 -0.390 1.177 2.275 1.7 4.5 52.2
C17 -1.651 -1.589 -1.890 103.6 -23.4 -32.5
C18 -0.761 -2.022 -2.934 18.6 7.1 68.0
H19 2.116 -2.217 -0.941 14.8 -11.5 -5.5
H20 0.506 -1.550 0.792 11.1 9.1 54.2
H21 -1.871 -1.241 1.497 0.1 -9.4 -17.6
H22 -2.400 1.059 -0.424 -2.1 -2.1 -10.6
H23 -2.950 0.860 1.222 7.7 2.2 -2.5
H24 -0.177 1.782 -1.001 -11.0 -4.2 -24.1
H25 1.972 2.517 -0.354 12.2 6.9 -5.3
H26 3.482 3.139 1.547 5.4 7.6 -7.6
H27 3.029 2.789 3.091 7.4 -0.5 -3.0
H28 1.123 1.531 3.794 1.6 7.0 -28.3
H29 -1.131 0.856 3.044 18.5 3.4 -12.0
H30 -2.626 -1.430 -2.144 -55.2 10.1 -5.0
H31 -1.049 -2.228 -3.929 -12.7 1.0 -18.7

NCCN(C=O)Cc1ccc(F)cc1

Energy above the relaxed shape: 51.2 kcal/mol

atom x y z Fx Fy Fz
N1 0.949 0.344 -2.121 45.7 -16.4 109.3
C2 0.197 1.424 -1.696 -5.5 85.7 -11.6
C3 -1.305 1.305 -1.593 -17.7 -48.9 1.7
N4 -1.676 0.136 -0.749 -16.3 -10.2 -23.0
C5 -2.236 -1.028 -1.328 39.5 -12.2 271.1
O6 -2.473 -1.996 -0.514 2.4 50.8 -79.7
C7 -1.491 0.218 0.731 52.9 37.1 -40.8
C8 -0.043 -0.264 1.189 -96.9 82.4 -17.0
C9 0.227 -1.581 0.987 123.3 58.3 72.2
C10 1.464 -1.978 1.476 35.3 -0.5 19.7
C11 2.337 -0.993 2.119 -16.6 -50.5 -44.8
F12 3.590 -1.392 2.405 -4.9 -1.2 8.5
C13 2.017 0.324 2.222 -30.5 32.3 0.2
C14 0.735 0.742 1.759 35.5 -68.2 4.6
H15 0.938 -0.425 -1.438 1.2 12.9 -12.1
H16 0.752 0.009 -2.955 -27.8 -41.3 -110.8
H17 0.608 1.780 -0.777 3.4 1.5 20.4
H18 0.405 2.309 -2.371 -6.7 -19.3 8.6
H19 -1.874 2.182 -1.277 10.8 3.2 4.1
H20 -1.672 1.040 -2.584 -3.4 2.7 -5.0
H21 -2.270 -0.973 -2.283 -18.0 -3.9 -152.3
H22 -2.261 -0.359 1.109 -30.3 -28.0 26.6
H23 -1.641 1.302 0.994 3.8 -24.1 -2.5
H24 -0.424 -2.180 0.592 -81.6 -77.9 -52.1
H25 1.791 -3.040 1.404 -1.6 24.6 2.9
H26 2.666 1.065 2.658 8.8 -4.5 1.6
H27 0.381 1.734 1.875 -4.7 15.6 0.2